# Calculated bond dissociation enthalpies of CC(=O)OC1COC(Cl)C1 (gas phase, 298.15 K, ±0.5 kcal/mol)

bond: radicals formed, bond dissociation enthalpy (kcal/mol)
C-Cl: CC(=O)OC1C[CH]OC1 + chlorine atom ([Cl]), 83.1
C-O: CC([O])=O + ClC1C[CH]CO1, 87.9
C-C: methyl radical ([CH3]) + O=[C]OC1COC(Cl)C1, 95.0
C-H: CC(=O)OC1[CH]OC(Cl)C1 + hydrogen atom ([H]), 95.8
C-H: CC(=O)OC1CO[C](Cl)C1 + hydrogen atom ([H]), 96.3
C-H: [CH2]C(=O)OC1COC(Cl)C1 + hydrogen atom ([H]), 98.5
C-H: CC(=O)OC1[CH]C(Cl)OC1 + hydrogen atom ([H]), 99.0
C-H: CC(=O)O[C]1COC(Cl)C1 + hydrogen atom ([H]), 99.1
C-O: acetyl radical (C[C]=O) + [O]C1COC(Cl)C1, 100.7